**Calculated bonds broken and formed (isolated molecules, 298.15 K, bond dissociation enthalpies in kJ/mol, ±3 kJ/mol)**

O=C1CCCCC1Cc1ccccc1 + OO → O + O=C1CCC(O)CC1Cc1ccccc1
Broken: H-C in O=C1CCCCC1Cc1ccccc1 415.7, O-O in OO 209.5
Formed: H-O in O 496.4, C-O in O=C1CCC(O)CC1Cc1ccccc1 402.4
ΔH = 625.2 - 898.8 = -273.6 kJ/mol